# Reaction thermochemistry (calculated, isolated molecules, 298.15 K, ±3 kJ/mol)

reaction	type	reaction enthalpy (kJ/mol)	ΔG (kJ/mol)
O=C(C=CCCO)CCl + O (water) = O=C(CCl)C(O)CCCO	addition of water to the C=C bond	-42	9
O=C(C=CCCO)CF = C=CC=CC(=O)CF + O (water)	loss of water	19	-27
O=C(C=CCCl)Cc1ccc(C(F)(F)F)cc1 + C=CC=C (1,3-butadiene) = O=C(Cc1ccc(C(F)(F)F)cc1)C1CC=CCC1CCl	Diels-Alder reaction with 1,3-butadiene	-173	-107
O=C(C=CCF)CC1CC1 + CN (methylamine) = CN=C(C=CCF)CC1CC1 + O (water)	imine formation with methylamine	0	5
O=C(C=CCF)Cc1ccccc1 + NO (hydroxylamine) = ON=C(C=CCF)Cc1ccccc1 + O (water)	oxime formation	-49	-41
O=C(C=CCO)CC1CCC1 + CO (methanol) = COC(O)(C=CCO)CC1CCC1	addition of methanol to the carbonyl group	-25	30
O=C(C=CCO)CCl + BrBr (bromine) = O=C(CCl)C(Br)C(Br)CO	addition of bromine to the C=C bond	-101	-49
O=C(C=CCO)CS + BrBr (bromine) = O=C(CS)C(Br)C(Br)CO	addition of bromine to the C=C bond	-111	-60